Computed reaction thermochemistry (isolated molecules, 298.15 K, machine-learned potential, ±2 kJ/mol)

| reaction | type | heat of reaction (kJ/mol) | ΔG (kJ/mol) | log10 K |
| --- | --- | --- | --- | --- |
| CCCBOC(C)=O + ClCl → CC(=O)OBCCCCl + Cl | chlorination of a saturated carbon | -125 | -118 | 20.7 |
| CCCBOC(C)=O + C → CC + CCBOC(C)=O | exchange of groups with methane | 12 | 8 | -1.5 |
| CCCBOC(C)=O + ClCl → CC(=O)OBCC(C)Cl + Cl | chlorination of a saturated carbon | -134 | -129 | 22.7 |
| CCCBOC(C)=O + C → CBOC(C)=O + CCC | exchange of groups with methane | 2 | -6 | 1.0 |